Bond dissociation enthalpy by substituent (calculated, gas phase, 298.15 K, from a machine-learned potential, ±0.018 eV):

substituent,molecule,product,bond dissociation enthalpy (eV)
H,CC(C)(N)C#N,C[C](C)N + [C]#N,4.867
isopropyl,CC(C)CC(C)(N)C#N,C[C](N)CC(C)C + [C]#N,4.803
phenoxy,CC(N)(C#N)COc1ccccc1,C[C](N)COc1ccccc1 + [C]#N,4.814
hydroxymethyl,CC(N)(C#N)CCO,C[C](N)CCO + [C]#N,4.816
hydroxy,CC(N)(C#N)CO,C[C](N)CO + [C]#N,4.896
vinyl,C=CCC(C)(N)C#N,C=CC[C](C)N + [C]#N,4.866
chloro,CC(N)(C#N)CCl,C[C](N)CCl + [C]#N,4.646
amino,CC(N)(C#N)CN,C[C](N)CN + [C]#N,4.874
aminomethyl,CC(N)(C#N)CCN,C[C](N)CCN + [C]#N,4.867
4-pyridyl,CC(N)(C#N)Cc1ccncc1,C[C](N)Cc1ccncc1 + [C]#N,4.841